**Calculated tautomeric equilibria (isolated molecules, 298.15 K, ±0.016 eV)**

tautomer A	tautomer B	ΔH (A to B) (eV)	ΔG (A to B) (eV)
COCCC(=O)C[SiH3]	COCCC(O)=C[SiH3]	0.350	0.353
COCCC(=O)C[SiH3]	COCC=C(O)C[SiH3]	0.414	0.418